Calculated interaction energies of O=C=NCO and c1cnc[nH]1, H···N (isolated molecules, molecules kept rigid in the shapes that they have in contact, zero with the same shapes far apart, ±0.1 kcal/mol)

distance (Å): interaction energy (kcal/mol)
- 1.44: -6.5
- 1.64: -12.6
- 1.84: -14.0
- 2.04: -13.2
- 2.24: -11.7
- 2.54: -9.2
- 2.84: -7.0
- 3.34: -4.5
- 3.84: -2.9
- 4.84: -1.4
- 5.84: -0.7
- 7.84: -0.3